## Acidities (calculated, isolated molecules, 298.15 K, ±1.9 kJ/mol)

### O=C(O)C(=O)C1CC1

{"ion_formed": "O=C([O-])C(=O)C1CC1", "atom": "O", "deprotonation_enthalpy_kj_per_mol": 1409.6}
{"ion_formed": "O=C(O)C(=O)[C-]1CC1", "atom": "C", "deprotonation_enthalpy_kj_per_mol": 1549.9}

### C#CC1(S)CC(F)CO1

{"ion_formed": "C#CC1([S-])CC(F)CO1", "atom": "S", "deprotonation_enthalpy_kj_per_mol": 1418.5}
{"ion_formed": "[C-]#CC1(S)CC(F)CO1", "atom": "C", "deprotonation_enthalpy_kj_per_mol": 1535.6}

### O=C1CC1

{"ion_formed": "O=C1[CH-]C1", "atom": "C", "deprotonation_enthalpy_kj_per_mol": 1543.3}